Geometry and vibrations (calculated, isolated molecules, Å, at the energy minimum):

**O=Cc1cccc(NCC2CC2)c1, C11H13NO**

Harmonic vibrations (cm^-1): 46, 48, 90, 112, 137, 181, 213, 259, 267, 326, 391, 430, 447, 454, 542, 575, 615, 660, 696, 772, 787, 794, 831, 846, 890, 897, 928, 957, 986, 998, 1015, 1019, 1041, 1053, 1081, 1100, 1140, 1142, 1177, 1189, 1201, 1205, 1225, 1278, 1292, 1312, 1364, 1370, 1420, 1435, 1473, 1476, 1509, 1517, 1525, 1544, 1638, 1655, 1752, 2931, 2969, 3060, 3141, 3151, 3170, 3171, 3183, 3203, 3213, 3230, 3245, 3593
Zero-point energy: 5.926 eV
Entropy at 298.15 K (vibrations below 60 cm^-1 counted as 60): 456.7 J/(mol K)
Rotational constants (GHz): 1.460, 0.392, 0.317

26
C11H13NO
C 2.22 -2.98 1.45
H -3.79 1.94 -1.08
C -0.85 0.61 0.00
H 1.63 0.02 1.10
C 0.77 -3.34 1.33
N -0.40 -0.37 0.88
H 2.79 -2.85 0.54
H -0.03 4.06 -2.93
H -1.06 -1.12 1.02
C 0.45 3.29 -2.30
C -0.48 2.43 -1.54
H 0.37 -3.44 0.33
H -2.92 0.19 0.40
H 1.10 1.31 -0.65
H 1.26 -1.12 -0.19
C 1.18 -1.96 1.77
C 0.02 1.43 -0.71
H -2.22 3.41 -2.34
H 0.34 -4.01 2.06
C -2.73 1.81 -0.98
O 1.66 3.20 -2.25
C -1.85 2.63 -1.69
C 0.97 -0.81 0.82
C -2.24 0.82 -0.15
H 1.03 -1.72 2.81
H 2.78 -3.41 2.28

**Nc1ccc(C2C=COC=C2)cc1, C11H11NO**

Harmonic vibrations (cm^-1): 26, 50, 83, 189, 195, 271, 278, 364, 387, 416, 444, 459, 538, 547, 623, 642, 646, 654, 740, 744, 776, 826, 828, 843, 866, 911, 942, 948, 949, 953, 971, 1015, 1031, 1038, 1093, 1122, 1143, 1196, 1228, 1237, 1273, 1300, 1304, 1338, 1352, 1365, 1391, 1443, 1473, 1555, 1634, 1656, 1674, 1676, 1735, 3000, 3162, 3166, 3179, 3183, 3194, 3195, 3232, 3235, 3565, 3668
Zero-point energy: 5.341 eV
Entropy at 298.15 K (vibrations below 60 cm^-1 counted as 60): 430.8 J/(mol K)
Rotational constants (GHz): 2.311, 0.417, 0.401

24
C11H11NO
H -2.04 2.24 -2.96
C 1.74 -0.38 0.31
C -1.64 1.30 -2.63
C -0.42 1.15 -2.11
H -1.02 0.42 2.87
C 2.05 -0.33 1.67
H 3.06 -0.53 2.00
C -0.24 0.20 2.15
C -0.92 -1.23 -1.93
H 2.31 0.14 4.19
C 0.11 -0.17 -1.62
H 1.04 -0.41 -2.15
C 0.45 -0.13 -0.14
C -2.11 -0.96 -2.46
H -1.55 0.35 0.47
H 0.19 2.03 -2.00
H 0.73 0.51 4.53
H -0.70 -2.26 -1.67
C 1.06 -0.04 2.60
H -2.86 -1.70 -2.66
H 2.52 -0.60 -0.40
N 1.35 -0.05 3.97
C -0.54 0.16 0.80
O -2.54 0.29 -2.83

**CC(=O)C[C@H](C=O)CN, C6H11NO2**

Harmonic vibrations (cm^-1): 49, 54, 99, 120, 152, 191, 241, 282, 314, 330, 369, 464, 515, 596, 726, 806, 829, 834, 882, 952, 961, 981, 1022, 1067, 1118, 1155, 1194, 1199, 1227, 1280, 1346, 1377, 1388, 1404, 1417, 1434, 1452, 1474, 1486, 1512, 1656, 1772, 1778, 2907, 3016, 3021, 3026, 3044, 3089, 3101, 3115, 3165, 3513, 3599
Zero-point energy: 4.594 eV
Entropy at 298.15 K (vibrations below 60 cm^-1 counted as 60): 422.4 J/(mol K)
Rotational constants (GHz): 2.852, 0.922, 0.851

20
C6H11NO2
C 2.00 1.21 0.20
C 0.16 -0.08 -0.82
H -1.79 -2.14 -1.35
H -1.15 -1.43 -2.82
H 0.35 1.29 2.36
C -1.81 -1.25 -1.97
N 0.67 -0.80 1.99
C 0.53 0.93 0.26
H 0.69 0.13 -1.76
C 0.08 0.50 1.65
H 0.46 -1.08 -0.51
H -2.82 -1.06 -2.32
H 2.38 1.53 -0.80
O 2.76 1.12 1.13
C -1.32 -0.08 -1.15
H 0.02 1.87 0.01
O -2.06 0.80 -0.79
H 0.21 -1.18 2.81
H 1.64 -0.67 2.24
H -1.00 0.40 1.65